Computed enthalpies of homolysis (gas phase, 298.15 K, ±0.02 eV)

**NC1(C(F)F)CCCO1**

bond: radicals formed | enthalpy of homolysis (eV)
- C-N: [NH2] + FC(F)[C]1CCCO1 | 3.763
- C-C: N[C]1CCCO1 + F[CH]F | 3.890
- C-F: NC1([CH]F)CCCO1 + [F] | 5.245
- N-H: [NH]C1(C(F)F)CCCO1 + [H] | 4.453
- C-H: NC1([C](F)F)CCCO1 + [H] | 4.420
- C-H: NC1(C(F)F)[CH]CCO1 + [H] | 4.338
- C-H: NC1(C(F)F)C[CH]CO1 + [H] | 4.257
- C-H: NC1(C(F)F)CC[CH]O1 + [H] | 4.065

**NC1(C(O)Cl)CCOC1**

- C-N: [NH2] + OC(Cl)[C]1CCOC1 | 3.830
- C-C: N[C]1CCOC1 + O[CH]Cl | 3.731
- C-O: NC1([CH]Cl)CCOC1 + [OH] | 4.342
- C-Cl: NC1([CH]O)CCOC1 + [Cl] | 3.653
- N-H: [NH]C1(C(O)Cl)CCOC1 + [H] | 4.422
- C-H: NC1([C](O)Cl)CCOC1 + [H] | 4.213
- O-H: NC1(C([O])Cl)CCOC1 + [H] | 4.618
- C-H: NC1(C(O)Cl)[CH]COC1 + [H] | 4.265
- C-H: NC1(C(O)Cl)C[CH]OC1 + [H] | 4.043
- C-H: NC1(C(O)Cl)[CH]OCC1 + [H] | 4.073

**NC1(C=NO)CC1**

- C-N: [NH2] + ON=C[C]1CC1 | 3.716
- C-C: N[C]1CC1 + [CH]=NO | 4.320
- N-O: [N]=CC1(N)CC1 + [OH] | 2.678
- N-H: [NH]C1(C=NO)CC1 + [H] | 4.201
- C-H: NC1([C]=NO)CC1 + [H] | 4.526
- O-H: NC1(C=N[O])CC1 + [H] | 3.676
- C-H: NC1(C=NO)[CH]C1 + [H] | 4.772